**Computed deprotonation enthalpies (gas phase, 298.15 K, machine-learned potential, ±0.5 kcal/mol)**

**CC(=O)CNCC=O**

ion formed: atom | deprotonation enthalpy (kcal/mol)
CC(=O)[CH-]NCC=O: C | 354.7
CC(=O)CN[CH-]C=O: C | 355.9
[CH2-]C(=O)CNCC=O: C | 359.1
CC(=O)C[N-]CC=O: N | 370.2

**CN(C)c1cc(=O)[nH]c(=O)[nH]1**

CN(C)c1cc(=O)[nH]c(=O)[n-]1: N | 332.5
CN(C)c1cc(=O)[n-]c(=O)[nH]1: N | 348.8

**CS(=O)C(CBr)CC=O**

CS(=O)C([CH-]C=O)CBr: C | 340.6
[CH2-]S(=O)C(CBr)CC=O: C | 363.4

**Nc1cnc(Cc2ccccc2)nc1**

[NH-]c1cnc(Cc2ccccc2)nc1: N | 355.1

**C#CCCOCc1ccccc1**

[C-]#CCCOCc1ccccc1: C | 374.3